## Bond lengths and angles, calculated (isolated molecules, atoms numbered as in the SMILES, hydrogens last)

### C=C[C@H](N)OC/C=C/C

{"bond": "C1=C2", "length_angstrom": 1.331}
{"bond": "C2-C3", "length_angstrom": 1.498}
{"bond": "C3-N4", "length_angstrom": 1.431}
{"bond": "C3-O5", "length_angstrom": 1.435}
{"bond": "O5-C6", "length_angstrom": 1.423}
{"bond": "C6-C7", "length_angstrom": 1.497}
{"bond": "C7=C8", "length_angstrom": 1.333}
{"bond": "C8-C9", "length_angstrom": 1.495}
{"bond": "C1-H10", "length_angstrom": 1.080}
{"bond": "C1-H11", "length_angstrom": 1.083}
{"bond": "C2-H12", "length_angstrom": 1.085}
{"bond": "C3-H13", "length_angstrom": 1.093}
{"bond": "N4-H14", "length_angstrom": 1.012}
{"bond": "N4-H15", "length_angstrom": 1.011}
{"bond": "C6-H16", "length_angstrom": 1.094}
{"bond": "C6-H17", "length_angstrom": 1.089}
{"bond": "C7-H18", "length_angstrom": 1.086}
{"bond": "C8-H19", "length_angstrom": 1.086}
{"bond": "C9-H20", "length_angstrom": 1.090}
{"bond": "C9-H21", "length_angstrom": 1.088}
{"bond": "C9-H22", "length_angstrom": 1.091}

{"angle": "C1-C2-C3", "value_degrees": 123.6}
{"angle": "C2-C3-N4", "value_degrees": 110.2}
{"angle": "C2-C3-O5", "value_degrees": 109.9}
{"angle": "N4-C3-O5", "value_degrees": 109.2}
{"angle": "C3-O5-C6", "value_degrees": 114.1}
{"angle": "O5-C6-C7", "value_degrees": 112.6}
{"angle": "C6-C7-C8", "value_degrees": 123.7}
{"angle": "C7-C8-C9", "value_degrees": 124.8}

### C=C[C@H](N)OC/C=C\C

{"bond": "C1=C2", "length_angstrom": 1.331}
{"bond": "C2-C3", "length_angstrom": 1.505}
{"bond": "C3-N4", "length_angstrom": 1.434}
{"bond": "C3-O5", "length_angstrom": 1.424}
{"bond": "O5-C6", "length_angstrom": 1.427}
{"bond": "C6-C7", "length_angstrom": 1.498}
{"bond": "C7=C8", "length_angstrom": 1.336}
{"bond": "C8-C9", "length_angstrom": 1.497}
{"bond": "C1-H10", "length_angstrom": 1.081}
{"bond": "C1-H11", "length_angstrom": 1.080}
{"bond": "C2-H12", "length_angstrom": 1.083}
{"bond": "C3-H13", "length_angstrom": 1.096}
{"bond": "N4-H14", "length_angstrom": 1.012}
{"bond": "N4-H15", "length_angstrom": 1.011}
{"bond": "C6-H16", "length_angstrom": 1.091}
{"bond": "C6-H17", "length_angstrom": 1.089}
{"bond": "C7-H18", "length_angstrom": 1.084}
{"bond": "C8-H19", "length_angstrom": 1.085}
{"bond": "C9-H20", "length_angstrom": 1.090}
{"bond": "C9-H21", "length_angstrom": 1.087}
{"bond": "C9-H22", "length_angstrom": 1.091}

{"angle": "C1-C2-C3", "value_degrees": 124.4}
{"angle": "C2-C3-N4", "value_degrees": 108.8}
{"angle": "C2-C3-O5", "value_degrees": 112.2}
{"angle": "N4-C3-O5", "value_degrees": 110.6}
{"angle": "C3-O5-C6", "value_degrees": 113.2}
{"angle": "O5-C6-C7", "value_degrees": 111.8}
{"angle": "C6-C7-C8", "value_degrees": 126.4}
{"angle": "C7-C8-C9", "value_degrees": 127.2}

### C=C[C@H](N)OC/C=C\CC

{"bond": "C1=C2", "length_angstrom": 1.331}
{"bond": "C2-C3", "length_angstrom": 1.506}
{"bond": "C3-N4", "length_angstrom": 1.433}
{"bond": "C3-O5", "length_angstrom": 1.421}
{"bond": "O5-C6", "length_angstrom": 1.423}
{"bond": "C6-C7", "length_angstrom": 1.491}
{"bond": "C7=C8", "length_angstrom": 1.336}
{"bond": "C8-C9", "length_angstrom": 1.498}
{"bond": "C9-C10", "length_angstrom": 1.528}
{"bond": "C1-H11", "length_angstrom": 1.082}
{"bond": "C1-H12", "length_angstrom": 1.080}
{"bond": "C2-H13", "length_angstrom": 1.083}
{"bond": "C3-H14", "length_angstrom": 1.097}
{"bond": "N4-H15", "length_angstrom": 1.012}
{"bond": "N4-H16", "length_angstrom": 1.011}
{"bond": "C6-H17", "length_angstrom": 1.098}
{"bond": "C6-H18", "length_angstrom": 1.091}
{"bond": "C7-H19", "length_angstrom": 1.084}
{"bond": "C8-H20", "length_angstrom": 1.086}
{"bond": "C9-H21", "length_angstrom": 1.092}
{"bond": "C9-H22", "length_angstrom": 1.089}
{"bond": "C10-H23", "length_angstrom": 1.090}
{"bond": "C10-H24", "length_angstrom": 1.089}
{"bond": "C10-H25", "length_angstrom": 1.089}

{"angle": "C1-C2-C3", "value_degrees": 123.9}
{"angle": "C2-C3-N4", "value_degrees": 108.7}
{"angle": "C2-C3-O5", "value_degrees": 112.1}
{"angle": "N4-C3-O5", "value_degrees": 110.7}
{"angle": "C3-O5-C6", "value_degrees": 112.7}
{"angle": "O5-C6-C7", "value_degrees": 108.0}
{"angle": "C6-C7-C8", "value_degrees": 126.2}
{"angle": "C7-C8-C9", "value_degrees": 127.6}
{"angle": "C8-C9-C10", "value_degrees": 111.7}

### C=C[C@H](N)OC/C=C/COC

{"bond": "C1=C2", "length_angstrom": 1.330}
{"bond": "C2-C3", "length_angstrom": 1.497}
{"bond": "C3-N4", "length_angstrom": 1.430}
{"bond": "C3-O5", "length_angstrom": 1.437}
{"bond": "O5-C6", "length_angstrom": 1.422}
{"bond": "C6-C7", "length_angstrom": 1.498}
{"bond": "C7=C8", "length_angstrom": 1.333}
{"bond": "C8-C9", "length_angstrom": 1.498}
{"bond": "C9-O10", "length_angstrom": 1.415}
{"bond": "O10-C11", "length_angstrom": 1.411}
{"bond": "C1-H12", "length_angstrom": 1.080}
{"bond": "C1-H13", "length_angstrom": 1.083}
{"bond": "C2-H14", "length_angstrom": 1.085}
{"bond": "C3-H15", "length_angstrom": 1.093}
{"bond": "N4-H16", "length_angstrom": 1.012}
{"bond": "N4-H17", "length_angstrom": 1.011}
{"bond": "C6-H18", "length_angstrom": 1.094}
{"bond": "C6-H19", "length_angstrom": 1.090}
{"bond": "C7-H20", "length_angstrom": 1.086}
{"bond": "C8-H21", "length_angstrom": 1.086}
{"bond": "C9-H22", "length_angstrom": 1.090}
{"bond": "C9-H23", "length_angstrom": 1.097}
{"bond": "C11-H24", "length_angstrom": 1.092}
{"bond": "C11-H25", "length_angstrom": 1.095}
{"bond": "C11-H26", "length_angstrom": 1.086}

{"angle": "C1-C2-C3", "value_degrees": 123.7}
{"angle": "C2-C3-N4", "value_degrees": 110.4}
{"angle": "C2-C3-O5", "value_degrees": 109.8}
{"angle": "N4-C3-O5", "value_degrees": 109.3}
{"angle": "C3-O5-C6", "value_degrees": 114.0}
{"angle": "O5-C6-C7", "value_degrees": 112.3}
{"angle": "C6-C7-C8", "value_degrees": 124.0}
{"angle": "C7-C8-C9", "value_degrees": 124.2}
{"angle": "C8-C9-O10", "value_degrees": 112.8}
{"angle": "C9-O10-C11", "value_degrees": 112.3}

### C=C[C@H](N)OC/C=C/Cl

{"bond": "C1=C2", "length_angstrom": 1.331}
{"bond": "C2-C3", "length_angstrom": 1.498}
{"bond": "C3-N4", "length_angstrom": 1.429}
{"bond": "C3-O5", "length_angstrom": 1.438}
{"bond": "O5-C6", "length_angstrom": 1.419}
{"bond": "C6-C7", "length_angstrom": 1.498}
{"bond": "C7=C8", "length_angstrom": 1.328}
{"bond": "C8-Cl9", "length_angstrom": 1.726}
{"bond": "C1-H10", "length_angstrom": 1.083}
{"bond": "C1-H11", "length_angstrom": 1.080}
{"bond": "C2-H12", "length_angstrom": 1.085}
{"bond": "C3-H13", "length_angstrom": 1.093}
{"bond": "N4-H14", "length_angstrom": 1.011}
{"bond": "N4-H15", "length_angstrom": 1.012}
{"bond": "C6-H16", "length_angstrom": 1.089}
{"bond": "C6-H17", "length_angstrom": 1.094}
{"bond": "C7-H18", "length_angstrom": 1.083}
{"bond": "C8-H19", "length_angstrom": 1.080}

{"angle": "C1-C2-C3", "value_degrees": 123.5}
{"angle": "C2-C3-N4", "value_degrees": 110.3}
{"angle": "C2-C3-O5", "value_degrees": 110.1}
{"angle": "N4-C3-O5", "value_degrees": 109.1}
{"angle": "C3-O5-C6", "value_degrees": 114.4}
{"angle": "O5-C6-C7", "value_degrees": 112.4}
{"angle": "C6-C7-C8", "value_degrees": 121.8}
{"angle": "C7-C8-Cl9", "value_degrees": 123.1}

### C=C[C@H](N)OC/C=C\Cl

{"bond": "C1=C2", "length_angstrom": 1.330}
{"bond": "C2-C3", "length_angstrom": 1.500}
{"bond": "C3-N4", "length_angstrom": 1.438}
{"bond": "C3-O5", "length_angstrom": 1.426}
{"bond": "O5-C6", "length_angstrom": 1.415}
{"bond": "C6-C7", "length_angstrom": 1.497}
{"bond": "C7=C8", "length_angstrom": 1.330}
{"bond": "C8-Cl9", "length_angstrom": 1.732}
{"bond": "C1-H10", "length_angstrom": 1.080}
{"bond": "C1-H11", "length_angstrom": 1.079}
{"bond": "C2-H12", "length_angstrom": 1.082}
{"bond": "C3-H13", "length_angstrom": 1.096}
{"bond": "N4-H14", "length_angstrom": 1.011}
{"bond": "N4-H15", "length_angstrom": 1.010}
{"bond": "C6-H16", "length_angstrom": 1.089}
{"bond": "C6-H17", "length_angstrom": 1.092}
{"bond": "C7-H18", "length_angstrom": 1.083}
{"bond": "C8-H19", "length_angstrom": 1.078}

{"angle": "C1-C2-C3", "value_degrees": 125.0}
{"angle": "C2-C3-N4", "value_degrees": 109.3}
{"angle": "C2-C3-O5", "value_degrees": 107.5}
{"angle": "N4-C3-O5", "value_degrees": 115.3}
{"angle": "C3-O5-C6", "value_degrees": 114.0}
{"angle": "O5-C6-C7", "value_degrees": 112.1}
{"angle": "C6-C7-C8", "value_degrees": 126.3}
{"angle": "C7-C8-Cl9", "value_degrees": 123.8}